Computed effects of one substituent (gas phase, 298.15 K, ±2 kJ/mol)

Deprotonation enthalpy:

substituent	molecule	product	deprotonation enthalpy (kJ/mol)
carboxy	CN(CC(N)=O)C(=O)CC(=O)O	CN(CC(N)=O)C(=O)[CH-]C(=O)O	1384
cyano	CN(CC(N)=O)C(=O)CC#N	CN(CC(N)=O)C(=O)[CH-]C#N	1403
acetamido	CC(=O)NCC(=O)N(C)CC(N)=O	CC(=O)N[CH-]C(=O)N(C)CC(N)=O	1473
hydroxy	CN(CC(N)=O)C(=O)CO	CN(CC(N)=O)C(=O)[CH-]O	1509
methyl	CCC(=O)N(C)CC(N)=O	C[CH-]C(=O)N(C)CC(N)=O	1523

Proton affinity:

substituent	molecule	product	proton affinity (kJ/mol)
trifluoromethyl	NCCSCC(F)(F)F	NCC[SH+]CC(F)(F)F	826
ethynyl	C#CCSCCN	C#CC[SH+]CCN	854
acetamido	CC(=O)NCSCCN	CC(=O)NC[SH+]CCN	877
phenyl	NCCSCc1ccccc1	NCC[SH+]Cc1ccccc1	883
benzyl	NCCSCCc1ccccc1	NCC[SH+]CCc1ccccc1	887

substituent	molecule	product	proton affinity (kJ/mol)
fluoro	FCOc1cccc(Br)c1	FC[OH+]c1cccc(Br)c1	734
ethyl	CCCOc1cccc(Br)c1	CCC[OH+]c1cccc(Br)c1	791
carboxy	O=C(O)COc1cccc(Br)c1	O=C(O)C[OH+]c1cccc(Br)c1	791
isopropyl	CC(C)COc1cccc(Br)c1	CC(C)C[OH+]c1cccc(Br)c1	794
tert-butyl	CC(C)(C)COc1cccc(Br)c1	CC(C)(C)C[OH+]c1cccc(Br)c1	797